## Bonds broken and formed, computed (gas phase, 298.15 K, bond dissociation enthalpies in kcal/mol, from a machine-learned potential, ±0.5 kcal/mol)

CN(C)C#CC1CN1C + ammonia (N) -> CN1CC1N + dimethylaminoacetylene (C#CN(C)C)
Broken: C-C in CN(C)C#CC1CN1C 108.7, N-H in ammonia (N) 107.2
Formed: C-N in CN1CC1N 94.6, C-H in dimethylaminoacetylene (C#CN(C)C) 112.8
ΔH = 215.9 - 207.4 = 8.5 kcal/mol